## Enthalpies of homolysis of CC=CB(O)O, computed (gas phase, 298.15 K, from a machine-learned potential, ±1.8 kJ/mol)

{"bond": "C-C", "radicals_formed": "methyl radical ([CH3]) + [CH]=CB(O)O", "enthalpy_of_homolysis_kj_per_mol": 417}
{"bond": "C-B", "radicals_formed": "[CH]=CC + O[B]O", "enthalpy_of_homolysis_kj_per_mol": 487}
{"bond": "B-O", "radicals_formed": "CC=C[B]O + hydroxyl radical ([OH])", "enthalpy_of_homolysis_kj_per_mol": 617}
{"bond": "C-H", "radicals_formed": "[CH2]C=CB(O)O + hydrogen atom ([H])", "enthalpy_of_homolysis_kj_per_mol": 360}
{"bond": "C-H", "radicals_formed": "C[C]=CB(O)O + hydrogen atom ([H])", "enthalpy_of_homolysis_kj_per_mol": 441}
{"bond": "C-H", "radicals_formed": "CC=[C]B(O)O + hydrogen atom ([H])", "enthalpy_of_homolysis_kj_per_mol": 438}
{"bond": "O-H", "radicals_formed": "CC=CB([O])O + hydrogen atom ([H])", "enthalpy_of_homolysis_kj_per_mol": 483}